# Calculated bond lengths and angles (isolated molecules, atoms numbered as in the SMILES, hydrogens last)

## CCOC(=O)c1ccccc1

bond: length (Å)
- C1-C2: 1.507
- C2-O3: 1.438
- O3-C4: 1.342
- C4=O5: 1.207
- C4-C6: 1.487
- C6:C7: 1.394
- C7:C8: 1.389
- C8:C9: 1.391
- C9:C10: 1.392
- C10:C11: 1.388
- C11:C6: 1.394

angle: value (degrees)
- C1-C2-O3: 107.0
- C2-O3-C4: 114.8
- O3-C4-O5: 123.3
- O3-C4-C6: 112.5
- O5-C4-C6: 124.2
- C4-C6-C7: 122.1
- C4-C6-C11: 117.8
- C7-C6-C11: 120.1
- C6-C7-C8: 119.7
- C7-C8-C9: 120.1
- C8-C9-C10: 120.1
- C9-C10-C11: 120.0
- C10-C11-C6: 119.9

## CCc1cccc(C(=O)OCC(=O)OC)c1

bond: length (Å)
- C1-C2: 1.528
- C2-C3: 1.504
- C3:C4: 1.396
- C4:C5: 1.391
- C5:C6: 1.389
- C6:C7: 1.394
- C7-C8: 1.483
- C8=O9: 1.205
- C8-O10: 1.352
- O10-C11: 1.414
- C11-C12: 1.514
- C12=O13: 1.199
- C12-O14: 1.338
- O14-C15: 1.434
- C7:C16: 1.394
- C16:C3: 1.391

angle: value (degrees)
- C1-C2-C3: 111.9
- C2-C3-C4: 120.8
- C2-C3-C16: 120.8
- C4-C3-C16: 118.4
- C3-C4-C5: 121.1
- C4-C5-C6: 120.2
- C5-C6-C7: 119.2
- C6-C7-C8: 122.0
- C6-C7-C16: 120.4
- C8-C7-C16: 117.6
- C7-C8-O9: 125.0
- C7-C8-O10: 112.4
- O9-C8-O10: 122.6
- C8-O10-C11: 114.0

## CCc1cccc(C(=O)OCC(C)C)c1

bond: length (Å)
- C1-C2: 1.528
- C2-C3: 1.504
- C3:C4: 1.395
- C4:C5: 1.391
- C5:C6: 1.389
- C6:C7: 1.394
- C7-C8: 1.487
- C8=O9: 1.207
- C8-O10: 1.343
- O10-C11: 1.438
- C11-C12: 1.518
- C12-C13: 1.522
- C12-C14: 1.523
- C7:C15: 1.393
- C15:C3: 1.392

angle: value (degrees)
- C1-C2-C3: 111.8
- C2-C3-C4: 120.9
- C2-C3-C15: 120.7
- C4-C3-C15: 118.4
- C3-C4-C5: 121.0
- C4-C5-C6: 120.2
- C5-C6-C7: 119.3
- C6-C7-C8: 122.1
- C6-C7-C15: 120.2
- C8-C7-C15: 117.7
- C7-C8-O9: 124.1
- C7-C8-O10: 112.2
- O9-C8-O10: 123.7
- C8-O10-C11: 115.6

## CCc1cccc(C(=O)OCC=O)c1

bond: length (Å)
- C1-C2: 1.528
- C2-C3: 1.504
- C3:C4: 1.395
- C4:C5: 1.391
- C5:C6: 1.387
- C6:C7: 1.394
- C7-C8: 1.482
- C8=O9: 1.207
- C8-O10: 1.350
- O10-C11: 1.426
- C11-C12: 1.513
- C12=O13: 1.203
- C7:C14: 1.394
- C14:C3: 1.392

angle: value (degrees)
- C1-C2-C3: 111.7
- C2-C3-C4: 120.8
- C2-C3-C14: 120.7
- C4-C3-C14: 118.5
- C3-C4-C5: 121.1
- C4-C5-C6: 120.1
- C5-C6-C7: 119.4
- C6-C7-C8: 117.8
- C6-C7-C14: 120.4
- C8-C7-C14: 121.9
- C7-C8-O9: 125.0
- C7-C8-O10: 112.8
- O9-C8-O10: 122.3
- C8-O10-C11: 113.8

## CCc1cccc(C(=O)OCCN)c1

bond: length (Å)
- C1-C2: 1.528
- C2-C3: 1.504
- C3:C4: 1.396
- C4:C5: 1.390
- C5:C6: 1.389
- C6:C7: 1.394
- C7-C8: 1.487
- C8=O9: 1.207
- C8-O10: 1.344
- O10-C11: 1.441
- C11-C12: 1.509
- C12-N13: 1.461
- C7:C14: 1.393
- C14:C3: 1.391

angle: value (degrees)
- C1-C2-C3: 111.7
- C2-C3-C4: 120.8
- C2-C3-C14: 120.7
- C4-C3-C14: 118.4
- C3-C4-C5: 121.0
- C4-C5-C6: 120.2
- C5-C6-C7: 119.3
- C6-C7-C8: 122.1
- C6-C7-C14: 120.2
- C8-C7-C14: 117.7
- C7-C8-O9: 124.1
- C7-C8-O10: 112.2
- O9-C8-O10: 123.7
- C8-O10-C11: 115.7

## CCc1cccc(C(=O)OCCl)c1

bond: length (Å)
- C1-C2: 1.528
- C2-C3: 1.504
- C3:C4: 1.395
- C4:C5: 1.391
- C5:C6: 1.387
- C6:C7: 1.394
- C7-C8: 1.481
- C8=O9: 1.202
- C8-O10: 1.365
- O10-C11: 1.401
- C11-Cl12: 1.779
- C7:C13: 1.394
- C13:C3: 1.393

angle: value (degrees)
- C1-C2-C3: 111.8
- C2-C3-C4: 120.8
- C2-C3-C13: 120.7
- C4-C3-C13: 118.5
- C3-C4-C5: 121.1
- C4-C5-C6: 120.0
- C5-C6-C7: 119.4
- C6-C7-C8: 117.6
- C6-C7-C13: 120.4
- C8-C7-C13: 122.1
- C7-C8-O9: 125.2
- C7-C8-O10: 112.0
- O9-C8-O10: 122.8
- C8-O10-C11: 115.2